Conformers, calculated (isolated molecules, atoms numbered as in the SMILES, hydrogens last, ±0.004 eV):

NCCN[C@H]1NC[C@H](Oc2nnno2)N1

| conformer | shape | ΔE (eV) |
| --- | --- | --- |
| 1 | H16-N1-C2-C3 -69°; N1-C2-C3-N4 -53°; C2-C3-N4-C5 -64°; C3-N4-C5-N6 73°; C7-C8-O9-C10 180° | 0.000 |
| 2 | H16-N1-C2-C3 168°; N1-C2-C3-N4 76°; C2-C3-N4-C5 -67°; C3-N4-C5-N6 84°; C7-C8-O9-C10 76°; hydrogen bond N1-H···N6 2.16 Å | 0.107 |
| 3 | H16-N1-C2-C3 -167°; N1-C2-C3-N4 59°; C2-C3-N4-C5 75°; C3-N4-C5-N6 151°; C7-C8-O9-C10 -61°; hydrogen bond N6-H···N11 2.21 Å | 0.110 |
| 4 | H16-N1-C2-C3 -75°; N1-C2-C3-N4 -60°; C2-C3-N4-C5 169°; C3-N4-C5-N6 68°; C7-C8-O9-C10 72° | 0.121 |
| 5 | H16-N1-C2-C3 55°; N1-C2-C3-N4 -176°; C2-C3-N4-C5 -75°; C3-N4-C5-N6 73°; C7-C8-O9-C10 77° | 0.162 |

CP(C)[C@H]1CC(=O)N1

| conformer | shape | ΔE (eV) |
| --- | --- | --- |
| 1 | C1-P2-C4-C5 84° | 0.000 |
| 2 | C1-P2-C4-C5 66° | 0.007 |

O=C(CCl)CC(=O)c1ccc(C(F)(F)F)cc1

| conformer | shape | ΔE (eV) |
| --- | --- | --- |
| 1 | O1-C2-C3-Cl4 -152°; O1-C2-C5-C6 -119°; C2-C5-C6-O7 8°; C5-C6-C8-C9 -3°; C10-C11-C12-F13 -132° | 0.000 |
| 2 | O1-C2-C3-Cl4 151°; O1-C2-C5-C6 118°; C2-C5-C6-O7 -5°; C5-C6-C8-C9 180°; C10-C11-C12-F13 -167° | 0.001 |
| 3 | O1-C2-C3-Cl4 -152°; O1-C2-C5-C6 -119°; C2-C5-C6-O7 9°; C5-C6-C8-C9 -2°; C10-C11-C12-F13 157° | 0.001 |
| 4 | O1-C2-C3-Cl4 -113°; O1-C2-C5-C6 -97°; C2-C5-C6-O7 -87°; C5-C6-C8-C9 -14°; C10-C11-C12-F13 -90° | 0.030 |

Cc1cc(NN)c(O)c(NO)c1

| conformer | shape | ΔE (eV) |
| --- | --- | --- |
| 1 | C3-C4-N5-N6 -137°; C4-N5-N6-H18 -162°; C4-C7-O8-H20 -20°; C7-C9-N10-O11 -150°; C9-N10-O11-H22 -124° | 0.000 |
| 2 | C3-C4-N5-N6 -25°; C4-N5-N6-H18 -34°; C4-C7-O8-H20 178°; C7-C9-N10-O11 -116°; C9-N10-O11-H22 118° | 0.071 |
| 3 | C3-C4-N5-N6 78°; C4-N5-N6-H18 -30°; C4-C7-O8-H20 -7°; C7-C9-N10-O11 151°; C9-N10-O11-H22 124° | 0.091 |
| 4 | C3-C4-N5-N6 -25°; C4-N5-N6-H18 -93°; C4-C7-O8-H20 158°; C7-C9-N10-O11 52°; C9-N10-O11-H22 -147°; hydrogen bond O8-H···O11 1.92 Å | 0.118 |
| 5 | C3-C4-N5-N6 8°; C4-N5-N6-H18 -80°; C4-C7-O8-H20 -33°; C7-C9-N10-O11 -149°; C9-N10-O11-H22 -124° | 0.120 |

C=C[C@H](CO)S/C=C\CN

| conformer | shape | ΔE (eV) |
| --- | --- | --- |
| 1 | C1-C2-C3-C4 12°; C2-C3-C4-O5 175°; C3-C4-O5-H17 80°; C2-C3-S6-C7 69°; C3-S6-C7-C8 118°; hydrogen bond O5-H···N10 1.95 Å | 0.000 |
| 2 | C1-C2-C3-C4 -113°; C2-C3-C4-O5 177°; C3-C4-O5-H17 80°; C2-C3-S6-C7 -155°; C3-S6-C7-C8 -126°; hydrogen bond O5-H···N10 1.96 Å | 0.019 |
| 3 | C1-C2-C3-C4 13°; C2-C3-C4-O5 -66°; C3-C4-O5-H17 -77°; C2-C3-S6-C7 -172°; C3-S6-C7-C8 -119°; hydrogen bond O5-H···N10 1.94 Å | 0.050 |
| 4 | C1-C2-C3-C4 -115°; C2-C3-C4-O5 65°; C3-C4-O5-H17 -54°; C2-C3-S6-C7 -63°; C3-S6-C7-C8 158° | 0.069 |
| 5 | C1-C2-C3-C4 -122°; C2-C3-C4-O5 173°; C3-C4-O5-H17 52°; C2-C3-S6-C7 -73°; C3-S6-C7-C8 -180° | 0.083 |

C#C[C@H]1[C@H](Oc2ncc(N(C)C)[nH]2)[C@H](Cl)C[C@@H]([N+](=O)[O-])[C@@]1(Cl)NO

| conformer | shape | ΔE (eV) |
| --- | --- | --- |
| 1 | C3-C4-O5-C6 163°; C4-O5-C6-N7 2°; C8-C9-N10-C11 -118°; C16-C17-N18-O19 -138°; C17-C21-N23-O24 68°; C2 on C3 equatorial; O5 on C4 equatorial; Cl15 on C14 axial; N18 on C17 equatorial; Cl22 on C21 equatorial; N23 on C21 axial; hydrogen bond O24-H···O20 2.29 Å | 0.000 |
| 2 | C3-C4-O5-C6 73°; C4-O5-C6-N7 0°; C8-C9-N10-C11 -11°; C16-C17-N18-O19 -176°; C17-C21-N23-O24 174°; C2 on C3 axial; O5 on C4 axial; Cl15 on C14 equatorial; N18 on C17 axial; Cl22 on C21 axial; N23 on C21 equatorial; hydrogen bond N23-H···O19 2.08 Å | 0.138 |
| 3 | C3-C4-O5-C6 72°; C4-O5-C6-N7 -1°; C8-C9-N10-C11 -7°; C16-C17-N18-O19 58°; C17-C21-N23-O24 -61°; C2 on C3 axial; O5 on C4 axial; Cl15 on C14 equatorial; N18 on C17 axial; Cl22 on C21 axial; N23 on C21 equatorial | 0.159 |
| 4 | C3-C4-O5-C6 74°; C4-O5-C6-N7 1°; C8-C9-N10-C11 -117°; C16-C17-N18-O19 -80°; C17-C21-N23-O24 -177°; C2 on C3 axial; O5 on C4 axial; Cl15 on C14 equatorial; N18 on C17 axial; Cl22 on C21 axial; N23 on C21 equatorial; hydrogen bond N23-H···O20 2.16 Å | 0.179 |
| 5 | C3-C4-O5-C6 160°; C4-O5-C6-N7 3°; C8-C9-N10-C11 -7°; C16-C17-N18-O19 -157°; C17-C21-N23-O24 -56°; C2 on C3 equatorial; O5 on C4 equatorial; Cl15 on C14 axial; N18 on C17 equatorial; Cl22 on C21 equatorial; N23 on C21 axial | 0.259 |